**Bond dissociation enthalpy by substituent (computed, isolated molecules, 298.15 K, ±3 kJ/mol)**

{"substituent": "carbamoyl", "molecule": "COC(=O)CCc1cccc(C(N)=O)c1", "product": "COC(=O)CCc1[c]c(C(N)=O)ccc1 + [H]", "bond_dissociation_enthalpy_kj_per_mol": 464.2}
{"substituent": "cyclopropyl", "molecule": "COC(=O)CCc1cccc(C2CC2)c1", "product": "COC(=O)CCc1[c]c(C2CC2)ccc1 + [H]", "bond_dissociation_enthalpy_kj_per_mol": 470.3}
{"substituent": "methylthio", "molecule": "COC(=O)CCc1cccc(SC)c1", "product": "COC(=O)CCc1[c]c(SC)ccc1 + [H]", "bond_dissociation_enthalpy_kj_per_mol": 470.5}
{"substituent": "acetyl", "molecule": "COC(=O)CCc1cccc(C(C)=O)c1", "product": "COC(=O)CCc1[c]c(C(C)=O)ccc1 + [H]", "bond_dissociation_enthalpy_kj_per_mol": 470.7}
{"substituent": "ethyl", "molecule": "CCc1cccc(CCC(=O)OC)c1", "product": "CCc1[c]c(CCC(=O)OC)ccc1 + [H]", "bond_dissociation_enthalpy_kj_per_mol": 470.7}
{"substituent": "hydroxymethyl", "molecule": "COC(=O)CCc1cccc(CO)c1", "product": "COC(=O)CCc1[c]c(CO)ccc1 + [H]", "bond_dissociation_enthalpy_kj_per_mol": 472.6}
{"substituent": "methoxycarbonyl", "molecule": "COC(=O)CCc1cccc(C(=O)OC)c1", "product": "COC(=O)CCc1[c]c(C(=O)OC)ccc1 + [H]", "bond_dissociation_enthalpy_kj_per_mol": 474.6}
{"substituent": "mercapto", "molecule": "COC(=O)CCc1cccc(S)c1", "product": "COC(=O)CCc1[c]c(S)ccc1 + [H]", "bond_dissociation_enthalpy_kj_per_mol": 474.7}
{"substituent": "carboxy", "molecule": "COC(=O)CCc1cccc(C(=O)O)c1", "product": "COC(=O)CCc1[c]c(C(=O)O)ccc1 + [H]", "bond_dissociation_enthalpy_kj_per_mol": 475.2}
{"substituent": "bromo", "molecule": "COC(=O)CCc1cccc(Br)c1", "product": "COC(=O)CCc1[c]c(Br)ccc1 + [H]", "bond_dissociation_enthalpy_kj_per_mol": 475.6}
{"substituent": "amino", "molecule": "COC(=O)CCc1cccc(N)c1", "product": "COC(=O)CCc1[c]c(N)ccc1 + [H]", "bond_dissociation_enthalpy_kj_per_mol": 475.7}
{"substituent": "chloro", "molecule": "COC(=O)CCc1cccc(Cl)c1", "product": "COC(=O)CCc1[c]c(Cl)ccc1 + [H]", "bond_dissociation_enthalpy_kj_per_mol": 477.3}